## Tautomers, computed (gas phase, 298.15 K, from a machine-learned potential, ±1.9 kJ/mol)

{"tautomer_a": "C=CC(CC1CCC1)=NO", "tautomer_b": "C=CC(CC1CCC1)N=O", "delta_h_a_to_b_kj_per_mol": 83.3, "delta_g_a_to_b_kj_per_mol": 78.9}